## Computed conformers (isolated molecules, atoms numbered as in the SMILES, hydrogens last, from a machine-learned potential, ±0.004 eV)

### CO/C=C/N(C)Cc1ccc(C)cc1

| conformer | shape | energy above the lowest (eV) |
| --- | --- | --- |
| 1 | C1-O2-C3-C4 4°; C3-C4-N5-C6 5°; C4-N5-C7-C8 162°; N5-C7-C8-C9 -48° | 0.000 |
| 2 | C1-O2-C3-C4 3°; C3-C4-N5-C6 3°; C4-N5-C7-C8 162°; N5-C7-C8-C9 128° | 0.000 |
| 3 | C1-O2-C3-C4 3°; C3-C4-N5-C6 4°; C4-N5-C7-C8 160°; N5-C7-C8-C9 -45° | 0.002 |
| 4 | C1-O2-C3-C4 -4°; C3-C4-N5-C6 -4°; C4-N5-C7-C8 -58°; N5-C7-C8-C9 124° | 0.002 |
| 5 | C1-O2-C3-C4 4°; C3-C4-N5-C6 2°; C4-N5-C7-C8 -73°; N5-C7-C8-C9 -97° | 0.014 |

### Cc1ccc(CSSCc2ccc(N)cc2)cc1

| conformer | shape | energy above the lowest (eV) |
| --- | --- | --- |
| 1 | C4-C5-C6-S7 74°; C5-C6-S7-S8 58°; C6-S7-S8-C9 -91°; S7-S8-C9-C10 -179°; S8-C9-C10-C11 80° | 0.000 |
| 2 | C4-C5-C6-S7 -80°; C5-C6-S7-S8 178°; C6-S7-S8-C9 90°; S7-S8-C9-C10 -54°; S8-C9-C10-C11 100° | 0.004 |
| 3 | C4-C5-C6-S7 -61°; C5-C6-S7-S8 -55°; C6-S7-S8-C9 -90°; S7-S8-C9-C10 61°; S8-C9-C10-C11 74° | 0.010 |
| 4 | C4-C5-C6-S7 -101°; C5-C6-S7-S8 62°; C6-S7-S8-C9 -91°; S7-S8-C9-C10 -55°; S8-C9-C10-C11 -64° | 0.013 |

### CCC/C(=N/C[C@H]1CO1)OC

| conformer | shape | energy above the lowest (eV) |
| --- | --- | --- |
| 1 | C1-C2-C3-C4 179°; C2-C3-C4-N5 0°; C4-N5-C6-C7 -89°; N5-C6-C7-C8 -25°; C3-C4-O10-C11 -27° | 0.000 |
| 2 | C1-C2-C3-C4 179°; C2-C3-C4-N5 0°; C4-N5-C6-C7 -177°; N5-C6-C7-C8 98°; C3-C4-O10-C11 2° | 0.005 |
| 3 | C1-C2-C3-C4 74°; C2-C3-C4-N5 8°; C4-N5-C6-C7 -176°; N5-C6-C7-C8 97°; C3-C4-O10-C11 1° | 0.013 |
| 4 | C1-C2-C3-C4 -180°; C2-C3-C4-N5 0°; C4-N5-C6-C7 171°; N5-C6-C7-C8 -154°; C3-C4-O10-C11 2° | 0.019 |

### O=C(Nc1cncnc1)Nc1ccc2cnnnc2c1

| conformer | shape | energy above the lowest (eV) |
| --- | --- | --- |
| 1 | O1-C2-N3-C4 -1°; C2-N3-C4-C5 -171°; O1-C2-N10-C11 0°; C2-N10-C11-C12 12° | 0.000 |
| 2 | O1-C2-N3-C4 178°; C2-N3-C4-C5 127°; O1-C2-N10-C11 0°; C2-N10-C11-C12 -20° | 0.028 |
| 3 | O1-C2-N3-C4 1°; C2-N3-C4-C5 -17°; O1-C2-N10-C11 -1°; C2-N10-C11-C12 172° | 0.036 |
| 4 | O1-C2-N3-C4 0°; C2-N3-C4-C5 -172°; O1-C2-N10-C11 -171°; C2-N10-C11-C12 -150° | 0.042 |
| 5 | O1-C2-N3-C4 0°; C2-N3-C4-C5 19°; O1-C2-N10-C11 -177°; C2-N10-C11-C12 48° | 0.067 |

### O=S(=O)(N[C@]12CCCC[C@H]1[C@H](B(O)O)SCCC2)c1ncon1

| conformer | shape | energy above the lowest (eV) |
| --- | --- | --- |
| 1 | O1-S2-N4-C5 31°; S2-N4-C5-C6 -72°; C10-C11-B12-O13 -63°; C11-B12-O13-H35 -176°; C11-B12-O14-H36 177°; N4 on C5 axial; C18 on C5 equatorial; C11 on C10 axial | 0.000 |
| 2 | O1-S2-N4-C5 173°; S2-N4-C5-C6 -87°; C10-C11-B12-O13 110°; C11-B12-O13-H35 179°; C11-B12-O14-H36 -6°; N4 on C5 axial; C18 on C5 equatorial; C11 on C10 axial | 0.030 |
| 3 | O1-S2-N4-C5 7°; S2-N4-C5-C6 -57°; C10-C11-B12-O13 -63°; C11-B12-O13-H35 -176°; C11-B12-O14-H36 177°; N4 on C5 axial; C18 on C5 equatorial; C11 on C10 axial | 0.077 |
| 4 | O1-S2-N4-C5 -128°; S2-N4-C5-C6 -56°; C10-C11-B12-O13 -65°; C11-B12-O13-H35 -5°; C11-B12-O14-H36 0°; N4 on C5 axial; C18 on C5 equatorial; C11 on C10 axial | 0.126 |
| 5 | O1-S2-N4-C5 173°; S2-N4-C5-C6 -85°; C10-C11-B12-O13 125°; C11-B12-O13-H35 176°; C11-B12-O14-H36 -176°; N4 on C5 axial; C18 on C5 equatorial; C11 on C10 axial | 0.178 |

### CCC[C@H](Cl)C1CC1

| conformer | shape | energy above the lowest (eV) |
| --- | --- | --- |
| 1 | C1-C2-C3-C4 -177°; C2-C3-C4-Cl5 -63°; C3-C4-C6-C7 -155° | 0.000 |
| 2 | C1-C2-C3-C4 -58°; C2-C3-C4-Cl5 -59°; C3-C4-C6-C7 -157° | 0.005 |
| 3 | C1-C2-C3-C4 -179°; C2-C3-C4-Cl5 66°; C3-C4-C6-C7 -152° | 0.025 |
| 4 | C1-C2-C3-C4 66°; C2-C3-C4-Cl5 -174°; C3-C4-C6-C7 -164° | 0.037 |
| 5 | C1-C2-C3-C4 -177°; C2-C3-C4-Cl5 -65°; C3-C4-C6-C7 82° | 0.041 |